# Bond dissociation enthalpies (computed, gas phase, 298.15 K, machine-learned potential, ±0.5 kcal/mol)

## O=C(O)c1ccc[nH]1

bond	radicals formed	bond dissociation enthalpy (kcal/mol)
C-H	O=C(O)c1[c]cc[nH]1 + [H]	119.0
C-H	O=C(O)c1cc[c][nH]1 + [H]	118.7
C-H	O=C(O)c1c[c]c[nH]1 + [H]	118.5
C-C	O=[C]O + [c]1ccc[nH]1	116.6
O-H	[O]C(=O)c1ccc[nH]1 + [H]	110.0
C-O	O=[C]c1ccc[nH]1 + [OH]	108.6
N-H	O=C(O)C1=CC=C[N]1 + [H]	97.6

## C=C(C)C1CCC(c2ccco2)C1

bond	radicals formed	bond dissociation enthalpy (kcal/mol)
C-H	C=C(C)C1CCC(c2[c]cco2)C1 + [H]	119.9
C-H	C=C(C)C1CCC(c2c[c]co2)C1 + [H]	119.6
C-H	C=C(C)C1CCC(c2cc[c]o2)C1 + [H]	119.5
C-H	[CH]=C(C)C1CCC(c2ccco2)C1 + [H]	111.7
C-C	C=C(C)C1C[CH]CC1 + [c]1ccco1	109.3
C-C	C=[C]C1CCC(c2ccco2)C1 + [CH3]	98.6
C-H	C=C(C)C1[CH]C(c2ccco2)CC1 + [H]	97.2
C-H	C=C(C)C1C[CH]C(c2ccco2)C1 + [H]	96.9
C-H	C=C(C)C1[CH]CC(c2ccco2)C1 + [H]	96.4
C-C	C=[C]C + [CH]1CCC(c2ccco2)C1	94.8
C-H	[CH2]C(=C)C1CCC(c2ccco2)C1 + [H]	88.6
C-H	C=C(C)[C]1CCC(c2ccco2)C1 + [H]	81.8
C-H	C=C(C)C1CC[C](c2ccco2)C1 + [H]	81.3

## O=Cc1ccc(P(=O)(O)O)cc1

bond	radicals formed	bond dissociation enthalpy (kcal/mol)
O-P	O=Cc1ccc([P](=O)O)cc1 + [OH]	120.0
O-H	[O]P(=O)(O)c1ccc(C=O)cc1 + [H]	115.0
C-H	O=Cc1c[c]c(P(=O)(O)O)cc1 + [H]	114.3
C-H	O=Cc1[c]cc(P(=O)(O)O)cc1 + [H]	113.6
C-P	O=Cc1cc[c]cc1 + O=[P](O)O	101.8
C-C	[CH]=O + O=P(O)(O)c1cc[c]cc1	98.0
C-H	O=[C]c1ccc(P(=O)(O)O)cc1 + [H]	91.1

## CC=CC(=O)CNC(C)=O

bond	radicals formed	bond dissociation enthalpy (kcal/mol)
C-H	CC=[C]C(=O)CNC(C)=O + [H]	110.5
N-H	CC=CC(=O)C[N]C(C)=O + [H]	110.4
C-H	C[C]=CC(=O)CNC(C)=O + [H]	107.6
C-C	[CH3] + [CH]=CC(=O)CNC(C)=O	103.2
C-C	[CH]=CC + CC(=O)NC[C]=O	100.1
C-H	[CH2]C(=O)NCC(=O)C=CC + [H]	98.5
C-N	CC=CC(=O)C[NH] + C[C]=O	97.7
C-N	[CH2]C(=O)C=CC + CC([NH])=O	91.5
C-C	CC=CC(=O)CN[C]=O + [CH3]	89.1
C-H	[CH2]C=CC(=O)CNC(C)=O + [H]	84.9
C-H	CC=CC(=O)[CH]NC(C)=O + [H]	80.6
C-C	CC=C[C]=O + [CH2]NC(C)=O	78.5

## OCc1ccc(C(F)(F)F)s1

bond	radicals formed	bond dissociation enthalpy (kcal/mol)
C-F	OCc1ccc([C](F)F)s1 + [F]	117.0
C-H	OCc1c[c]c(C(F)(F)F)s1 + [H]	116.9
C-H	OCc1[c]cc(C(F)(F)F)s1 + [H]	116.1
C-C	OCc1cc[c]s1 + F[C](F)F	113.0
O-H	[O]Cc1ccc(C(F)(F)F)s1 + [H]	106.2
C-C	[CH2]O + FC(F)(F)c1cc[c]s1	104.4
C-H	O[CH]c1ccc(C(F)(F)F)s1 + [H]	81.5
C-O	[OH] + [CH2]c1ccc(C(F)(F)F)s1	78.6

## Cc1cnccc1N

bond	radicals formed	bond dissociation enthalpy (kcal/mol)
C-H	Cc1cnc[c]c1N + [H]	113.5
C-H	Cc1cn[c]cc1N + [H]	107.4
C-H	Cc1[c]nccc1N + [H]	107.0
C-N	Cc1[c]ccnc1 + [NH2]	106.2
C-C	[CH3] + Nc1[c]cncc1	105.0
N-H	Cc1cnccc1[NH] + [H]	94.8
C-H	[CH2]c1cnccc1N + [H]	90.1

## COC(=O)C1CC(=O)N(C)C1

bond	radicals formed	bond dissociation enthalpy (kcal/mol)
C-O	C[O] + CN1CC([C]=O)CC1=O	100.9
C-H	[CH2]OC(=O)C1CC(=O)N(C)C1 + [H]	99.7
C-H	COC(=O)C1[CH]C(=O)N(C)C1 + [H]	95.7
C-N	COC(=O)C1C[N]C(=O)C1 + [CH3]	93.7
C-H	[CH2]N1CC(C(=O)OC)CC1=O + [H]	93.3
C-H	COC(=O)C1[CH]N(C)C(=O)C1 + [H]	92.1
C-C	CO[C]=O + CN1C[CH]CC1=O	90.6
C-H	COC(=O)[C]1CC(=O)N(C)C1 + [H]	90.1
C-O	[CH3] + CN1CC(C([O])=O)CC1=O	88.1

## COc1ccc(CC=CC2CCC2)cc1

bond	radicals formed	bond dissociation enthalpy (kcal/mol)
C-H	COc1c[c]c(CC=CC2CCC2)cc1 + [H]	112.8
C-H	COc1[c]cc(CC=CC2CCC2)cc1 + [H]	112.5
C-H	COc1ccc(C[C]=CC2CCC2)cc1 + [H]	109.0
C-H	COc1ccc(CC=[C]C2CCC2)cc1 + [H]	108.6
C-C	[CH]=CCc1ccc(OC)cc1 + [CH]1CCC1	102.5
C-O	C[O] + [c]1ccc(CC=CC2CCC2)cc1	101.6
C-H	COc1ccc(CC=CC2[CH]CC2)cc1 + [H]	100.6
C-H	COc1ccc(CC=CC2C[CH]C2)cc1 + [H]	100.3
C-H	[CH2]Oc1ccc(CC=CC2CCC2)cc1 + [H]	97.4
C-C	[CH2]c1ccc(OC)cc1 + [CH]=CC1CCC1	88.6
C-C	COc1cc[c]cc1 + [CH2]C=CC1CCC1	88.6
C-H	COc1ccc(CC=C[C]2CCC2)cc1 + [H]	84.9
C-H	COc1ccc([CH]C=CC2CCC2)cc1 + [H]	80.6
C-O	[CH3] + [O]c1ccc(CC=CC2CCC2)cc1	63.5